Bonds broken and formed, calculated (isolated molecules, 298.15 K, bond dissociation enthalpies in kJ/mol, ±2 kJ/mol)

O=Cc1ccc([N+](=O)[O-])nc1 + CCl → Cc1nc([N+](=O)[O-])ccc1C=O + Cl; broken C-H in O=Cc1ccc([N+](=O)[O-])nc1 455.8, C-Cl in CCl 349.7; formed C-C in Cc1nc([N+](=O)[O-])ccc1C=O 423.7, H-Cl in Cl 431.1; ΔH 805.5 - 854.8 = -49.3 kJ/mol